Conformers, computed (isolated molecules, atoms numbered as in the SMILES, hydrogens last, machine-learned potential, ±0.004 eV)

CC(=O)NC/C=C\C(C)(C)C

conformer	shape	relative energy (eV)
1	C1-C2-N4-C5 175°; C2-N4-C5-C6 -82°; N4-C5-C6-C7 115°; C6-C7-C8-C9 13°	0.000
2	C1-C2-N4-C5 175°; C2-N4-C5-C6 162°; N4-C5-C6-C7 109°; C6-C7-C8-C9 -174°	0.011
3	C1-C2-N4-C5 174°; C2-N4-C5-C6 -101°; N4-C5-C6-C7 -118°; C6-C7-C8-C9 178°	0.016
4	C1-C2-N4-C5 173°; C2-N4-C5-C6 -92°; N4-C5-C6-C7 -120°; C6-C7-C8-C9 180°	0.018
5	C1-C2-N4-C5 -180°; C2-N4-C5-C6 -180°; N4-C5-C6-C7 -83°; C6-C7-C8-C9 111°	0.038

CC(=O)NC/C=C/C(C)C

conformer	shape	relative energy (eV)
1	C1-C2-N4-C5 -179°; C2-N4-C5-C6 128°; N4-C5-C6-C7 119°; C6-C7-C8-C9 -118°	0.000
2	C1-C2-N4-C5 174°; C2-N4-C5-C6 -94°; N4-C5-C6-C7 -119°; C6-C7-C8-C9 119°	0.001
3	C1-C2-N4-C5 -173°; C2-N4-C5-C6 90°; N4-C5-C6-C7 120°; C6-C7-C8-C9 124°	0.011
4	C1-C2-N4-C5 180°; C2-N4-C5-C6 131°; N4-C5-C6-C7 118°; C6-C7-C8-C9 -2°	0.011
5	C1-C2-N4-C5 -173°; C2-N4-C5-C6 97°; N4-C5-C6-C7 117°; C6-C7-C8-C9 0°	0.013

CC(=O)NC/C=C\C(C)C

conformer	shape	relative energy (eV)
1	C1-C2-N4-C5 -174°; C2-N4-C5-C6 85°; N4-C5-C6-C7 -109°; C6-C7-C8-C9 -122°	0.000
2	C1-C2-N4-C5 -179°; C2-N4-C5-C6 -144°; N4-C5-C6-C7 -119°; C6-C7-C8-C9 127°	0.028
3	C1-C2-N4-C5 177°; C2-N4-C5-C6 153°; N4-C5-C6-C7 117°; C6-C7-C8-C9 117°	0.029
4	C1-C2-N4-C5 174°; C2-N4-C5-C6 -94°; N4-C5-C6-C7 -121°; C6-C7-C8-C9 -120°	0.032

CC(=O)NC/C=C/C(F)(F)F

conformer	shape	relative energy (eV)
1	C1-C2-N4-C5 179°; C2-N4-C5-C6 97°; N4-C5-C6-C7 -5°; C6-C7-C8-F9 -1°	0.000
2	C1-C2-N4-C5 -179°; C2-N4-C5-C6 -100°; N4-C5-C6-C7 4°; C6-C7-C8-F9 119°	0.001
3	C1-C2-N4-C5 -175°; C2-N4-C5-C6 85°; N4-C5-C6-C7 122°; C6-C7-C8-F9 122°	0.009
4	C1-C2-N4-C5 178°; C2-N4-C5-C6 -83°; N4-C5-C6-C7 -123°; C6-C7-C8-F9 -120°	0.010
5	C1-C2-N4-C5 176°; C2-N4-C5-C6 -81°; N4-C5-C6-C7 104°; C6-C7-C8-F9 -123°	0.039

19
CC(=O)NC/C=C/C(F)(F)F conformer 1, 0.000 eV
C 0.7944 1.3826 -2.6343
C 0.7357 1.4172 -1.1280
O 0.3152 2.3807 -0.5162
N 1.2046 0.3042 -0.4943
C 1.2259 0.2089 0.9435
C 0.0565 -0.5158 1.5399
C -0.9856 -0.9608 0.8489
C -2.1307 -1.6693 1.4830
F -1.9903 -1.8179 2.8026
F -3.2816 -1.0164 1.2757
F -2.2875 -2.8963 0.9610
H 1.0392 0.4005 -3.0336
H -0.1668 1.7064 -3.0231
H 1.5454 2.0973 -2.9650
H 1.5157 -0.4752 -1.0432
H 1.2451 1.2269 1.3335
H 2.1489 -0.2804 1.2576
H 0.0873 -0.6639 2.6120
H -1.0716 -0.8285 -0.2201

19
CC(=O)NC/C=C/C(F)(F)F conformer 2, 0.001 eV
C 1.0673 -1.6633 -2.3819
C 1.2058 -1.2711 -0.9325
O 1.3935 -2.0897 -0.0528
N 1.1288 0.0665 -0.6754
C 1.2662 0.5852 0.6618
C -0.0295 0.9180 1.3389
C -1.2310 0.6910 0.8226
C -2.4918 1.0421 1.5314
F -3.2092 1.9320 0.8269
F -3.2732 -0.0332 1.6960
F -2.2845 1.5721 2.7395
H 2.0432 -1.9750 -2.7493
H 0.6934 -0.8579 -3.0106
H 0.3984 -2.5168 -2.4450
H 0.9553 0.6991 -1.4339
H 1.8977 1.4748 0.6441
H 1.7865 -0.1740 1.2460
H 0.0516 1.3688 2.3201
H -1.3684 0.2314 -0.1459

19
CC(=O)NC/C=C/C(F)(F)F conformer 3, 0.009 eV
C -1.0293 2.4814 2.0658
C -0.9964 1.8434 0.7008
O -0.8316 2.4905 -0.3172
N -1.1726 0.4918 0.6745
C -1.0566 -0.2449 -0.5683
C 0.3647 -0.6135 -0.8640
C 0.7714 -1.8659 -1.0412
C 2.1884 -2.2274 -1.3264
F 2.6642 -3.0724 -0.3990
F 2.3033 -2.8513 -2.5071
F 3.0004 -1.1701 -1.3539
H -1.2756 1.7801 2.8599
H -1.7610 3.2848 2.0531
H -0.0543 2.9209 2.2645
H -1.1620 -0.0146 1.5406
H -1.4363 0.4050 -1.3549
H -1.6827 -1.1339 -0.5145
H 1.0712 0.2050 -0.9222
H 0.0948 -2.7089 -0.9906

19
CC(=O)NC/C=C/C(F)(F)F conformer 4, 0.010 eV
C 3.1857 0.0019 1.1965
C 1.8935 -0.6869 0.8390
O 1.8615 -1.7658 0.2748
N 0.7545 -0.0450 1.2234
C -0.5470 -0.5980 0.9034
C -0.9775 -0.2463 -0.4876
C -2.1091 0.3944 -0.7603
C -2.5305 0.7448 -2.1461
F -2.6790 2.0717 -2.2827
F -1.6584 0.3459 -3.0723
F -3.7153 0.1943 -2.4470
H 3.6543 -0.5516 2.0078
H 3.8501 -0.0350 0.3383
H 3.0464 1.0344 1.5092
H 0.8150 0.9008 1.5520
H -1.2712 -0.2414 1.6336
H -0.4625 -1.6801 0.9932
H -0.3085 -0.5419 -1.2860
H -2.8020 0.7039 0.0110

CC(=O)NC/C=C/C(N)=O

conformer	shape	relative energy (eV)
1	C1-C2-N4-C5 -173°; C2-N4-C5-C6 80°; N4-C5-C6-C7 -101°; C6-C7-C8-N9 -177°; C7-C8-N9-H19 174°	0.000
2	C1-C2-N4-C5 -177°; C2-N4-C5-C6 122°; N4-C5-C6-C7 124°; C6-C7-C8-N9 -177°; C7-C8-N9-H19 9°	0.013
3	C1-C2-N4-C5 -174°; C2-N4-C5-C6 93°; N4-C5-C6-C7 0°; C6-C7-C8-N9 25°; C7-C8-N9-H19 25°	0.041
4	C1-C2-N4-C5 -176°; C2-N4-C5-C6 75°; N4-C5-C6-C7 120°; C6-C7-C8-N9 4°; C7-C8-N9-H19 174°	0.044
5	C1-C2-N4-C5 17°; C2-N4-C5-C6 79°; N4-C5-C6-C7 -2°; C6-C7-C8-N9 179°; C7-C8-N9-H19 0°	0.047

CC(=O)NC/C=C\C(N)=O

conformer	shape	relative energy (eV)
1	C1-C2-N4-C5 177°; C2-N4-C5-C6 -78°; N4-C5-C6-C7 122°; C6-C7-C8-N9 -46°; C7-C8-N9-H19 -175°; hydrogen bond N9-H···O3 1.89 Å	0.000
2	C1-C2-N4-C5 -173°; C2-N4-C5-C6 77°; N4-C5-C6-C7 73°; C6-C7-C8-N9 167°; C7-C8-N9-H19 -176°; hydrogen bond N4-H···O10 2.20 Å	0.026
3	C1-C2-N4-C5 -174°; C2-N4-C5-C6 77°; N4-C5-C6-C7 74°; C6-C7-C8-N9 166°; C7-C8-N9-H19 -9°; hydrogen bond N4-H···O10 2.21 Å	0.026
4	C1-C2-N4-C5 173°; C2-N4-C5-C6 -77°; N4-C5-C6-C7 -72°; C6-C7-C8-N9 -168°; C7-C8-N9-H19 177°; hydrogen bond N4-H···O10 2.19 Å	0.027
5	C1-C2-N4-C5 -175°; C2-N4-C5-C6 78°; N4-C5-C6-C7 73°; C6-C7-C8-N9 167°; C7-C8-N9-H19 -176°; hydrogen bond N4-H···O10 2.19 Å	0.027